# Heats of reaction (computed, isolated molecules, 298.15 K, machine-learned potential, ±0.6 kcal/mol)

reaction,type,reaction enthalpy (kcal/mol),Gibbs energy of reaction (kcal/mol)
COC(=O)C(O)CC=O + CO -> COC(=O)C(O)CC(O)OC,addition of methanol to the carbonyl group,-14.8,-1.2
COC(=O)C(O)CC=O + O -> CO + O=CCC(O)C(=O)O,hydrolysis of the C(=O)-O bond,5.0,3.8
COC(=O)C(O)CC=O + OO -> COC(=O)C(O)CC(=O)O + O,oxidation of the C(=O)-H group with hydrogen peroxide,-87.9,-86.5
COC(=O)C(O)CC=O + ClCl -> O=CCC(O)C(=O)OCCl + Cl,chlorination of a saturated carbon,-26.5,-26.0
CB(C)CCC(=O)O + ClCl -> CB(CCl)CCC(=O)O + Cl,chlorination of a saturated carbon,-22.4,-23.7
CB(C)CCC(=O)O + CN -> CNC(=O)CCB(C)C + O,condensation of the acid with methylamine,-2.0,-4.5
CB(C)CCC(=O)O + C -> CCCB(C)C + O=CO,exchange of groups with methane,14.3,9.1
CB(C)CCC(=O)O -> CCB(C)C + O=C=O,loss of carbon dioxide,-2.1,-15.8